Conformers of C=CC#Cc1cc(OCC)cc(S(N)(=O)=O)c1NC(=O)O (calculated, isolated molecules, atoms numbered as in the SMILES, hydrogens last, ±0.004 eV):

conformer: shape | energy above the lowest (eV)
1: C6-C7-O8-C9 -178°; C7-O8-C9-C10 179°; C11-C12-S13-N14 87°; C12-S13-N14-H32 79°; C12-C17-N18-C19 58°; hydrogen bond N14-H···O20 1.97 Å | 0.000
2: C6-C7-O8-C9 178°; C7-O8-C9-C10 -77°; C11-C12-S13-N14 86°; C12-S13-N14-H32 -152°; C12-C17-N18-C19 60°; hydrogen bond N14-H···O20 1.97 Å | 0.036
3: C6-C7-O8-C9 2°; C7-O8-C9-C10 79°; C11-C12-S13-N14 92°; C12-S13-N14-H32 59°; C12-C17-N18-C19 62°; hydrogen bond N14-H···O20 1.91 Å | 0.040
4: C6-C7-O8-C9 -175°; C7-O8-C9-C10 76°; C11-C12-S13-N14 -86°; C12-S13-N14-H32 153°; C12-C17-N18-C19 -58°; hydrogen bond N14-H···O20 1.97 Å | 0.043
5: C6-C7-O8-C9 4°; C7-O8-C9-C10 78°; C11-C12-S13-N14 87°; C12-S13-N14-H32 81°; C12-C17-N18-C19 60°; hydrogen bond N14-H···O20 1.98 Å | 0.075